# Isomers of C10H16F3NO (computed, isolated molecules, 298.15 K, ±0.011 eV)

isomer	ΔH relative to the lowest isomer listed (eV)
FC(F)(F)O[C@H]1NCC[C@H]2CCCC[C@@H]21	0.317
FC(F)(F)O[C@H]1NCC[C@@H]2CCCC[C@@H]21	0.390
FC(F)(F)O[C@H]1NCC[C@H]2CCCC[C@H]21	0.403
FC(F)(F)O[C@H]1NCC[C@@H]2CCCC[C@H]21	0.000